Computed proton affinities (gas phase, 298.15 K, ±0.03 eV):

CN(C)c1cnc(C2CC2)cn1:

ion formed	atom	proton affinity (eV)
CN(C)c1cnc(C2CC2)c[nH+]1	N	9.843
CN(C)c1c[nH+]c(C2CC2)cn1	N	9.821
C[NH+](C)c1cnc(C2CC2)cn1	N	9.581

CC(C)C(CN)NC(=O)c1ccccc1:

ion formed	atom	proton affinity (eV)
CC(C)C(C[NH3+])NC(=O)c1ccccc1	N	10.216
CC(C)C(CN)NC(=[OH+])c1ccccc1	O	9.788

CCCOCNC(C)=O:

ion formed	atom	proton affinity (eV)
CCCOCNC(C)=[OH+]	O	9.458

CS(=O)(=O)c1ccc2ccc(C(F)(F)F)cc2n1:

ion formed	atom	proton affinity (eV)
CS(=O)(=O)c1ccc2ccc(C(F)(F)F)cc2[nH+]1	N	9.303
CS(=O)(=[OH+])c1ccc2ccc(C(F)(F)F)cc2n1	O	8.661

O=[N+]([O-])c1c(OC(F)(F)F)cccc1C(O)N1CCCCC1:

ion formed	atom	proton affinity (eV)
O=[N+]([O-])c1c(OC(F)(F)F)cccc1C(O)[NH+]1CCCCC1	N	9.971

CC(=O)OC(CF)=NO:

ion formed	atom	proton affinity (eV)
CC(=O)OC(CF)=[NH+]O	N	8.886
CC(=[OH+])OC(CF)=NO	O	8.389

O=C(NC1CCC2CCCCC2C1)c1n[nH]cc1[N+](=O)[O-]:

ion formed	atom	proton affinity (eV)
O=[N+]([O-])c1c[nH]nc1C(=[OH+])NC1CCC2CCCCC2C1	O	9.995
O=C(NC1CCC2CCCCC2C1)c1[nH+][nH]cc1[N+](=O)[O-]	N	9.047

O=C(CCCO)N=Cc1ccc([N+](=O)[O-])cc1:

ion formed	atom	proton affinity (eV)
O=C(CCCO)[NH+]=Cc1ccc([N+](=O)[O-])cc1	N	9.647
O=[N+]([O-])c1ccc(C=NC(=[OH+])CCCO)cc1	O	9.341

C1CCC2NSCC2C1:

ion formed	atom	proton affinity (eV)
C1CCC2[NH2+]SCC2C1	N	9.611
C1CCC2N[SH+]CC2C1	S	8.988